## Conformers (calculated, gas phase, atoms numbered as in the SMILES, hydrogens last, machine-learned potential, ±0.1 kcal/mol)

### C#CC(=S)COC(F)(F)F

| conformer | shape | relative energy (kcal/mol) |
| --- | --- | --- |
| 1 | C2-C3-C5-O6 29°; C3-C5-O6-C7 86°; C5-O6-C7-F8 -56° | 0.00 |
| 2 | C2-C3-C5-O6 -177°; C3-C5-O6-C7 -103°; C5-O6-C7-F8 -67° | 0.26 |
| 3 | C2-C3-C5-O6 42°; C3-C5-O6-C7 -163°; C5-O6-C7-F8 -177° | 0.35 |

### C#CC(=S)Cc1ccc(Cl)cc1

| conformer | shape | relative energy (kcal/mol) |
| --- | --- | --- |
| 1 | C2-C3-C5-C6 -69°; C3-C5-C6-C7 -80° | 0.00 |
| 2 | C2-C3-C5-C6 -66°; C3-C5-C6-C7 -77° | 0.01 |
| 3 | C2-C3-C5-C6 -67°; C3-C5-C6-C7 105° | 0.02 |

### C#CC(=S)Cc1ccc(N)cc1

| conformer | shape | relative energy (kcal/mol) |
| --- | --- | --- |
| 1 | C2-C3-C5-C6 -72°; C3-C5-C6-C7 -80°; C8-C9-N10-H18 156° | 0.00 |
| 2 | C2-C3-C5-C6 -67°; C3-C5-C6-C7 -76°; C8-C9-N10-H18 -156° | 0.03 |

### C#CCC(=S)C(=O)O

| conformer | shape | relative energy (kcal/mol) |
| --- | --- | --- |
| 1 | C2-C3-C4-S5 -104°; C3-C4-C6-O7 9°; C4-C6-O8-H12 -2° | 0.00 |
| 2 | C2-C3-C4-S5 -122°; C3-C4-C6-O7 37°; C4-C6-O8-H12 -179° | 1.05 |

### C#CCC(=S)C(C)=O

| conformer | shape | relative energy (kcal/mol) |
| --- | --- | --- |
| 1 | C2-C3-C4-S5 114°; C3-C4-C6-C7 150° | 0.00 |
| 2 | C2-C3-C4-S5 136°; C3-C4-C6-C7 -52° | 3.52 |
| 3 | C2-C3-C4-S5 -130°; C3-C4-C6-C7 102° | 4.14 |

### C#CCC(=S)CB(O)O

| conformer | shape | relative energy (kcal/mol) |
| --- | --- | --- |
| 1 | C2-C3-C4-S5 128°; C3-C4-C6-B7 106°; C4-C6-B7-O8 41°; C6-B7-O8-H15 -2°; C6-B7-O9-H16 -176° | 0.00 |
| 2 | C2-C3-C4-S5 128°; C3-C4-C6-B7 -77°; C4-C6-B7-O8 -156°; C6-B7-O8-H15 3°; C6-B7-O9-H16 179° | 2.11 |
| 3 | C2-C3-C4-S5 126°; C3-C4-C6-B7 -107°; C4-C6-B7-O8 137°; C6-B7-O8-H15 -3°; C6-B7-O9-H16 2° | 2.99 |